Calculated enthalpies of isomers (gas phase, 298.15 K, from a machine-learned potential, ±1 kJ/mol)

C13H14O

| isomer | ΔH relative to the lowest isomer listed (kJ/mol) |
| --- | --- |
| O[C@@H]1C=C[C@H](Cc2ccccc2)C=C1 | 0.0 |
| O[C@@H]1C=C[C@@H](Cc2ccccc2)C=C1 | 5.2 |

C11H12N2O3

| isomer | ΔH relative to the lowest isomer listed (kJ/mol) |
| --- | --- |
| NC(=O)/C(O)=C/C(=O)Cc1ccc(N)cc1 | 0.0 |
| NC(=O)/C(O)=C\C(=O)Cc1ccc(N)cc1 | 14.0 |